Bonds broken and formed, calculated (gas phase, 298.15 K, bond dissociation enthalpies in kcal/mol, machine-learned potential, ±0.5 kcal/mol)

O=C(Br)n1ncnn1 + CCl -> CBr + O=C(Cl)n1ncnn1
Broken: Br-C in O=C(Br)n1ncnn1 67.4, C-Cl in CCl 83.6
Formed: Br-C in CBr 70.2, C-Cl in O=C(Cl)n1ncnn1 82.6
ΔH = 151.0 - 152.8 = -1.8 kcal/mol